Isomers, computed (gas phase, 298.15 K)

**C8H10O2 (±0.2 kcal/mol)**

isomer: relative enthalpy (kcal/mol)
- C#C/C=C\C(=O)OCCC: 2.7
- C#C/C=C/C(=O)OCCC: 0.0

**C11H13NO3 (±0.2 kcal/mol)**

- N#CC[C@H](O)[C@H](O)COc1ccccc1: 0.0
- N#CC[C@H](O)[C@@H](O)COc1ccccc1: 0.2

**C14H18BNO6 (±0.3 kcal/mol)**

- O=C(N[C@@H]1CC[C@@H](B(O)O)CC1)c1ccc(O)c(C(=O)O)c1: 0.0
- O=C(N[C@@H]1CC[C@H](B(O)O)CC1)c1ccc(O)c(C(=O)O)c1: 4.3

**C16H24Si (±0.3 kcal/mol)**

- C=C[C@@H](C[C@@H](C=C)[Si](C)(C)C)c1ccccc1: 0.0
- C=C[C@H](C[C@@H](C=C)[Si](C)(C)C)c1ccccc1: 0.7

**C17H21NS3 (±0.3 kcal/mol)**

- C(=C/[C@]12CSCS[C@H]1S[C@H]1NCCC[C@@H]12)/c1ccccc1: 0.9
- C(=C/[C@]12CSCS[C@H]1S[C@H]1NCCC[C@H]12)/c1ccccc1: 0.0
- C(=C/[C@]12CSCS[C@@H]1S[C@H]1NCCC[C@@H]12)/c1ccccc1: 1.2
- C(=C/[C@]12CSCS[C@@H]1S[C@H]1NCCC[C@H]12)/c1ccccc1: 3.1

**C9H15NO5 (±0.7 kcal/mol)**

- O=C(O)OC[C@H]1CCCN[C@@H](C(=O)O)C1: 16.3
- CC(=O)NCC(=O)O[C@H](C)COC(C)=O: 11.3
- CC(=O)NC[C@H](C)OC(=O)CCC(=O)O: 0.0
- COC(=O)CC(=O)O[C@H](C)CNC(C)=O: 12.6

**C9H16FN (±0.2 kcal/mol)**

- F[C@H]1CCC[C@@H]2NCCC[C@H]12: 1.1
- F[C@H]1CCC[C@H]2NCCC[C@@H]12: 4.5
- F[C@H]1CCC[C@@H]2NCCC[C@@H]12: 0.2
- F[C@H]1CCC[C@H]2NCCC[C@H]12: 0.0

**C12H17N9O2S (±0.3 kcal/mol)**

- N[C@H]1[C@H](/N=N/c2cnnnc2)CNC[C@@]1(N)S(=O)(=O)c1ccc[nH]1: 2.4
- N[C@H]1[C@@H](/N=N/c2cnnnc2)CNC[C@@]1(N)S(=O)(=O)c1ccc[nH]1: 0.9
- N[C@H]1[C@H](/N=N/c2cnnnc2)CNC[C@]1(N)S(=O)(=O)c1ccc[nH]1: 0.0
- N[C@H]1[C@@H](/N=N/c2cnnnc2)CNC[C@]1(N)S(=O)(=O)c1ccc[nH]1: 2.7